Calculated vibrations (isolated molecules, harmonic):

CC[C@](C)(CS(C)(=O)=O)c1nnoc1[C@@H](O)OC, C10H18N2O5S

Vibrational wavenumbers, cm⁻¹: 32, 57, 62, 73, 87, 93, 113, 142, 155, 173, 204, 208, 215, 230, 254, 271, 277, 286, 310, 328, 337, 368, 384, 400, 413, 481, 501, 522, 544, 556, 597, 623, 705, 738, 761, 767, 775, 804, 821, 846, 920, 935, 977, 985, 1008, 1019, 1031, 1063, 1078, 1086, 1125, 1129, 1156, 1161, 1180, 1186, 1195, 1227, 1233, 1259, 1304, 1308, 1341, 1353, 1356, 1361, 1383, 1419, 1426, 1433, 1436, 1453, 1463, 1463, 1476, 1484, 1491, 1497, 1501, 1509, 1512, 1515, 1524, 1649, 3019, 3027, 3032, 3047, 3058, 3060, 3063, 3074, 3104, 3112, 3130, 3139, 3150, 3156, 3163, 3168, 3176, 3685
Zero-point energy: 768.5 kJ/mol
Entropy at 298.15 K (vibrations below 60 cm^-1 counted as 60): 592.1 J/(mol K)
Rotational constants (GHz): 0.474, 0.329, 0.284

CC(C)(C)C=C=CCC(F)(F)F, C9H13F3

Vibrational wavenumbers, cm⁻¹: 26, 35, 48, 97, 134, 176, 229, 252, 282, 287, 303, 342, 355, 366, 392, 402, 450, 527, 541, 578, 590, 654, 766, 768, 858, 893, 909, 937, 949, 957, 964, 1031, 1051, 1056, 1137, 1150, 1180, 1226, 1248, 1283, 1296, 1308, 1329, 1385, 1398, 1404, 1428, 1462, 1477, 1485, 1490, 1491, 1508, 1510, 1524, 2028, 3026, 3028, 3035, 3072, 3101, 3105, 3110, 3111, 3114, 3118, 3127, 3135, 3161
Zero-point energy: 533.5 kJ/mol
Entropy at 298.15 K (vibrations below 60 cm^-1 counted as 60): 476.0 J/(mol K)
Rotational constants (GHz): 1.963, 0.392, 0.377